# Reaction thermochemistry, calculated (gas phase, 298.15 K, ±0.8 kcal/mol)

{"reaction": "NC(=O)c1ccc(C2CC2)s1 + nitric acid (O[N+](=O)[O-]) = NC(=O)c1sc(C2CC2)cc1[N+](=O)[O-] + water (O)", "reaction_enthalpy_kcal_per_mol": -27.3}
{"reaction": "C#CCc1ncccn1 + nitric acid (O[N+](=O)[O-]) = C#CCc1ncc([N+](=O)[O-])cn1 + water (O)", "reaction_enthalpy_kcal_per_mol": -26.0}
{"reaction": "CP(C)COC(=N)CP(C)C + chlorine (ClCl) = CP(C)COC(=N)C(Cl)P(C)C + hydrogen chloride (Cl)", "reaction_enthalpy_kcal_per_mol": -28.7}
{"reaction": "CC(=O)CC(=S)OCc1ccc(C)cc1 + chlorine (ClCl) = CC(=O)C(Cl)C(=S)OCc1ccc(C)cc1 + hydrogen chloride (Cl)", "reaction_enthalpy_kcal_per_mol": -24.7}